**Conformers, computed (isolated molecules, atoms numbered as in the SMILES, hydrogens last, ±0.1 kcal/mol)**

FC(F)ONc1nnn[nH]1:

conformer,shape,ΔE (kcal/mol)
1,F1-C2-O4-N5 170°; C2-O4-N5-C6 115°; O4-N5-C6-N7 134°,0.00
2,F1-C2-O4-N5 74°; C2-O4-N5-C6 141°; O4-N5-C6-N7 153°,1.38
3,F1-C2-O4-N5 -56°; C2-O4-N5-C6 117°; O4-N5-C6-N7 -4°,4.99
4,F1-C2-O4-N5 172°; C2-O4-N5-C6 -107°; O4-N5-C6-N7 35°,5.30

FC(F)Oc1ccnnc1:

conformer,shape,ΔE (kcal/mol)
1,F1-C2-O4-C5 60°; C2-O4-C5-C6 0°,0.00
2,F1-C2-O4-C5 -59°; C2-O4-C5-C6 179°,0.63